Calculated positions (nm), relaxed molecules. Atoms in the order of the SMILES, hydrogens last

CC(C)CC(=S)[Si](C)(C)C

Bonds of each atom but hydrogen, with their lengths:
C1: C2 0.1523, H11 0.1093, H12 0.1090, H13 0.1089
C2: C1 0.1523, C3 0.1522, C4 0.1539, H14 0.1095
C3: C2 0.1522, H15 0.1091, H16 0.1089, H17 0.1089
C4: C2 0.1539, C5 0.1503, H18 0.1093, H19 0.1096
C5: C4 0.1503, S6 0.1631, Si7 0.1901
S6: C5 0.1631
Si7: C5 0.1901, C8 0.1860, C9 0.1871, C10 0.1867
C8: Si7 0.1860, H20 0.1090, H21 0.1092, H22 0.1089
C9: Si7 0.1871, H23 0.1091, H24 0.1091, H25 0.1091
C10: Si7 0.1867, H26 0.1092, H27 0.1089, H28 0.1090

Double bond: C5=S6

Angles: C1–C2–C3 111°, C1–C2–C4 109°, C3–C2–C4 111°, C2–C4–C5 113°, C4–C5–S6 122°, C4–C5–Si7 120°, S6–C5–Si7 118°, C5–Si7–C8 109°, C5–Si7–C9 109°, C5–Si7–C10 107°, C8–Si7–C9 110°, C8–Si7–C10 110°, C9–Si7–C10 111°

C1: at (-0.2750, -0.1490, 0.0586)
C2: at (-0.1387, -0.0846, 0.0806)
C3: at (-0.0968, -0.0949, 0.2266)
C4: at (-0.1431, 0.0619, 0.0335)
C5: at (-0.0080, 0.1277, 0.0359)
S6: at (0.0279, 0.2452, 0.1431)
Si7: at (0.1291, 0.0691, -0.0820)
C8: at (0.2294, 0.2156, -0.1376)
C9: at (0.0516, -0.0137, -0.2308)
C10: at (0.2361, -0.0512, 0.0126)
H11: at (-0.3513, -0.0974, 0.1174)
H12: at (-0.3045, -0.1445, -0.0462)
H13: at (-0.2740, -0.2535, 0.0894)
H14: at (-0.0654, -0.1383, 0.0195)
H15: at (-0.1664, -0.0396, 0.2899)
H16: at (-0.0964, -0.1988, 0.2592)
H17: at (0.0026, -0.0536, 0.2432)
H18: at (-0.2126, 0.1178, 0.0966)
H19: at (-0.1807, 0.0637, -0.0694)
H20: at (0.1682, 0.2862, -0.1938)
H21: at (0.3110, 0.1828, -0.2023)
H22: at (0.2718, 0.2683, -0.0522)
H23: at (-0.0126, 0.0558, -0.2852)
H24: at (0.1291, -0.0477, -0.2997)
H25: at (-0.0086, -0.1004, -0.2033)
H26: at (0.3185, -0.0865, -0.0498)
H27: at (0.1798, -0.1382, 0.0462)
H28: at (0.2787, -0.0026, 0.1004)

O=C(COc1ccccc1)SCc1cccs1

Bonds of each atom but hydrogen, with their lengths:
O1: C2 0.1207
C2: O1 0.1207, C3 0.1523, S11 0.1765
C3: C2 0.1523, O4 0.1404, H18 0.1091, H19 0.1089
O4: C3 0.1404, C5 0.1374
C5: O4 0.1374, C6 0.1393, C10 0.1390
C6: C5 0.1393, C7 0.1385, H20 0.1081
C7: C6 0.1385, C8 0.1394, H21 0.1081
C8: C7 0.1394, C9 0.1387, H22 0.1080
C9: C8 0.1387, C10 0.1393, H23 0.1080
C10: C5 0.1390, C9 0.1393, H24 0.1080
S11: C2 0.1765, C12 0.1819
C12: S11 0.1819, C13 0.1489, H25 0.1089, H26 0.1086
C13: C12 0.1489, C14 0.1369, S17 0.1721
C14: C13 0.1369, C15 0.1421, H27 0.1080
C15: C14 0.1421, C16 0.1365, H28 0.1079
C16: C15 0.1365, S17 0.1713, H29 0.1077
S17: C13 0.1721, C16 0.1713

Double bond: O1=C2
Aromatic bonds: C5:C6, C5:C10, C6:C7, C7:C8, C8:C9, C9:C10, C13:C14, C13:S17, C14:C15, C15:C16, C16:S17

Angles: O1–C2–C3 122°, O1–C2–S11 124°, C3–C2–S11 114°, C2–C3–O4 114°, C3–O4–C5 117°, O4–C5–C6 115°, O4–C5–C10 124°, C6–C5–C10 121°, C5–C6–C7 120°, C6–C7–C8 120°, C7–C8–C9 119°, C8–C9–C10 121°, C5–C10–C9 119°, C2–S11–C12 98°, S11–C12–C13 113°, C12–C13–C14 127°, C12–C13–S17 122°, C14–C13–S17 111°, C13–C14–C15 113°, C14–C15–C16 112°, C15–C16–S17 112°, C13–S17–C16 92°

O1: at (0.0709, 0.1661, 0.2416)
C2: at (0.1250, 0.1518, 0.1346)
C3: at (0.2580, 0.0788, 0.1216)
O4: at (0.2834, 0.0306, -0.0078)
C5: at (0.2142, -0.0814, -0.0470)
C6: at (0.2500, -0.1327, -0.1715)
C7: at (0.1853, -0.2448, -0.2208)
C8: at (0.0846, -0.3064, -0.1467)
C9: at (0.0495, -0.2542, -0.0231)
C10: at (0.1137, -0.1415, 0.0278)
S11: at (0.0627, 0.2147, -0.0181)
C12: at (-0.0951, 0.2800, 0.0446)
C13: at (-0.2029, 0.1773, 0.0465)
C14: at (-0.3004, 0.1585, -0.0478)
C15: at (-0.3855, 0.0485, -0.0187)
C16: at (-0.3507, -0.0142, 0.0974)
S17: at (-0.2153, 0.0598, 0.1717)
H18: at (0.2604, -0.0003, 0.1967)
H19: at (0.3371, 0.1504, 0.1434)
H20: at (0.3282, -0.0833, -0.2275)
H21: at (0.2135, -0.2842, -0.3174)
H22: at (0.0341, -0.3937, -0.1854)
H23: at (-0.0292, -0.3002, 0.0349)
H24: at (0.0826, -0.1022, 0.1235)
H25: at (-0.1222, 0.3605, -0.0236)
H26: at (-0.0756, 0.3215, 0.1431)
H27: at (-0.3101, 0.2215, -0.1350)
H28: at (-0.4683, 0.0179, -0.0807)
H29: at (-0.3979, -0.0992, 0.1438)